# Enthalpies of isomers (computed, gas phase, 298.15 K)

## C8H18O (±0.4 kcal/mol)

isomer: enthalpy above the lowest of these (kcal/mol)
C[C@@H](O)CCC(C)(C)C: 0.0
CC(C)C[C@@H](O)C(C)C: 1.4
CC(C)CC[C@@H](C)CO: 5.2
CC(C)C[C@@H](C)CCO: 5.4
CC(C)C(C)(C)CCO: 6.3
CCC[C@@H](CO)C(C)C: 7.2
CCCCCCCCO: 8.3
COC(C)(C)CC(C)C: 11.3
COCCCC(C)(C)C: 13.2

## C9H16O4 (±0.2 kcal/mol)

CC(=O)O[C@@H](O)[C@H](O)CC1CCC1: 0.0
CC(=O)O[C@@H](O)[C@@H](O)CC1CCC1: 0.6

## C15H16N4O2 (±0.9 kcal/mol)

CC(C)NC(=O)c1cncc(C(=O)Nc2ccccn2)c1: 0.0
CC(=O)NC1(NC(=O)c2ncnc3ccccc23)CCC1: 9.9
C=C[C@@H]1CCOC[C@@H]1NC(=O)c1nnc2ccccc2n1: 56.1
C=Cc1nnc2c(c1C)C[C@@H](COc1cncnc1)OC2: 78.1

## C11H11ClFN (±0.2 kcal/mol)

C=C[C@@H](N/C=C\Cl)c1ccc(F)cc1: 0.0
C=C[C@@H](N/C=C/Cl)c1ccc(F)cc1: 2.5